Reaction enthalpies from bond strengths (computed, isolated molecules, 298.15 K, bond dissociation enthalpies in kcal/mol, ±0.5 kcal/mol)

CC(=O)C=C(O)C(N)=O + C (methane) -> CN (methylamine) + CC(=O)C=C(O)C=O; broken N-C in CC(=O)C=C(O)C(N)=O 104.8, C-H in C (methane) 104.7; formed N-C in CN (methylamine) 84.2, C-H in CC(=O)C=C(O)C=O 92.9; ΔH 209.5 - 177.1 = 32.4 kcal/mol

C#Cc1ccncc1C + OO (hydrogen peroxide) -> C#Cc1ccncc1O + CO (methanol); broken C-C in C#Cc1ccncc1C 106.2, O-O in OO (hydrogen peroxide) 50.1; formed C-O in C#Cc1ccncc1O 114.5, C-O in CO (methanol) 91.8; ΔH 156.3 - 206.3 = -50.0 kcal/mol

FC(F)C1=CCCC1 + OO (hydrogen peroxide) -> OC1CCC=C1C(F)F + O (water); broken C-H in FC(F)C1=CCCC1 86.6, O-O in OO (hydrogen peroxide) 50.1; formed C-O in OC1CCC=C1C(F)F 82.5, H-O in O (water) 118.6; ΔH 136.7 - 201.1 = -64.4 kcal/mol

CC(=O)OCS(N)(=O)=O + [H][H] (hydrogen) -> NS(=O)(=O)COC=O + C (methane); broken C-C in CC(=O)OCS(N)(=O)=O 96.6, H-H in [H][H] (hydrogen) 104.1; formed C-H in NS(=O)(=O)COC=O 99.6, C-H in C (methane) 104.7; ΔH 200.7 - 204.3 = -3.6 kcal/mol

O=C(O)c1cncnc1 + S (hydrogen sulfide) -> O=C(O)c1cnc(S)nc1 + [H][H] (hydrogen); broken C-H in O=C(O)c1cncnc1 109.3, S-H in S (hydrogen sulfide) 90.9; formed C-S in O=C(O)c1cnc(S)nc1 88.2, H-H in [H][H] (hydrogen) 104.1; ΔH 200.2 - 192.3 = 7.9 kcal/mol